Enthalpies of isomers of C4H9NOSSi, calculated (gas phase, 298.15 K, machine-learned potential, ±0.4 kcal/mol):

isomer: enthalpy above the lowest of these (kcal/mol)
- CC(=O)NC(=S)C[SiH3]: 0.0
- C[S@](=O)[C@H](C#N)C[SiH3]: 33.7